Calculated positions (Å) and forces (eV/Å, ±0.009), one bond to hydrogen stretched or pressed. Atoms in the order of the SMILES, hydrogens last

molecule,bond,relaxed length (Å),length (Å),"force on H, away from its neighbour (eV/Å)",energy above the relaxed shape (eV)
C=C[C@H](COC)C[C@@H](C=C)OC(C)=O,C10–H28,1.080,1.188,-2.802,0.167
CC[C@H](O)[C@@H](O)CBr,C1–H11,1.091,1.309,-3.903,0.522
C#CCC[C@H](CN)CO,C3–H12,1.090,1.418,-4.412,0.981
CC/C=C/C=C/C=C\c1ccccc1,C6–H23,1.083,1.408,-4.716,1.035
CC(=O)C[C@](N)(C#N)P(C)C,C10–H21,1.090,1.199,-2.648,0.160
Fc1ccc(-c2cc[nH]n2)cc1,C12–H19,1.079,1.295,-4.243,0.559
F[C@@H]1C=C[C@@H](C2CC2)C=C1,C9–H20,1.084,1.302,-4.112,0.550

**C=C[C@H](COC)C[C@@H](C=C)OC(C)=O**

atom x y z Fx Fy Fz
C1 1.152 -1.914 1.586 0.006 -0.026 -0.005
C2 1.017 -0.590 1.550 -0.006 0.032 0.000
C3 1.100 0.228 0.295 -0.013 0.012 0.023
C4 2.190 1.283 0.401 -0.003 0.014 0.022
O5 1.860 2.190 1.430 -0.005 -0.015 -0.011
C6 2.855 3.173 1.590 -0.007 0.006 -0.038
C7 -0.244 0.887 -0.033 0.020 0.005 0.017
C8 -1.353 -0.111 -0.291 -0.027 -0.026 0.004
C9 -2.660 0.552 -0.589 -0.109 0.087 -0.058
C10 -3.787 0.262 0.056 -2.190 1.222 -0.568
O11 -0.941 -0.888 -1.446 0.000 0.025 0.005
C12 -1.443 -2.135 -1.530 -0.007 -0.024 0.004
C13 -0.997 -2.800 -2.799 0.022 0.002 0.008
O14 -2.152 -2.636 -0.696 0.001 0.004 0.000
H15 1.077 -2.466 2.512 0.001 0.007 -0.006
H16 1.338 -2.482 0.683 -0.004 -0.002 0.008
H17 0.824 -0.040 2.465 0.004 -0.006 -0.005
H18 1.373 -0.431 -0.532 0.004 -0.014 -0.018
H19 3.153 0.806 0.618 0.006 -0.005 0.000
H20 2.284 1.820 -0.552 -0.001 0.004 -0.010
H21 2.528 3.842 2.380 -0.001 0.007 0.016
H22 2.995 3.746 0.667 0.000 -0.004 0.015
H23 3.812 2.723 1.869 0.013 -0.005 0.005
H24 -0.130 1.528 -0.912 -0.004 -0.004 0.000
H25 -0.548 1.528 0.796 0.002 -0.006 -0.006
H26 -1.467 -0.796 0.548 0.002 -0.004 0.011
H27 -2.649 1.301 -1.375 0.010 -0.011 0.012
H28 -4.806 0.820 -0.194 2.400 -1.318 0.594
H29 -3.805 -0.501 0.824 -0.093 0.038 -0.007
H30 0.081 -2.709 -2.912 -0.009 -0.004 0.000
H31 -1.461 -2.298 -3.646 -0.008 0.007 -0.015
H32 -1.292 -3.843 -2.784 -0.002 0.001 0.005

**CC[C@H](O)[C@@H](O)CBr**

atom x y z Fx Fy Fz
C1 0.000 2.329 -1.394 -0.945 -1.175 -2.887
C2 0.656 1.217 -0.591 -0.091 -0.119 -0.262
C3 -0.318 0.094 -0.267 0.000 -0.003 0.021
O4 -1.410 0.553 0.512 -0.011 -0.001 -0.042
C5 0.372 -1.069 0.443 0.010 0.019 -0.004
O6 0.779 -0.570 1.705 -0.005 -0.017 -0.004
C7 -0.582 -2.235 0.583 0.031 -0.008 0.015
Br8 0.266 -3.694 1.560 -0.001 0.013 -0.006
H9 0.697 3.147 -1.570 -0.048 -0.066 -0.197
H10 -0.867 2.723 -0.868 -0.084 -0.078 -0.178
H11 -0.402 1.888 -2.559 1.177 1.337 3.473
H12 1.499 0.797 -1.146 -0.011 0.016 0.018
H13 1.057 1.605 0.347 -0.014 0.064 0.022
H14 -0.756 -0.280 -1.196 0.007 0.016 -0.010
H15 -1.059 0.717 1.393 0.015 0.003 0.038
H16 1.242 -1.382 -0.144 -0.006 -0.002 0.006
H17 1.079 -1.316 2.233 0.002 0.006 0.007
H18 -1.465 -1.960 1.148 -0.020 0.006 0.008
H19 -0.856 -2.642 -0.385 -0.006 -0.008 -0.016

**C#CCC[C@H](CN)CO**

atom x y z Fx Fy Fz
C1 -0.379 2.565 -3.289 0.012 0.064 -0.032
C2 -0.582 1.609 -2.583 0.059 -0.429 0.049
C3 -0.814 0.469 -1.699 1.423 -2.728 -1.561
C4 -0.176 0.672 -0.324 0.133 -0.329 -0.197
C5 -0.555 -0.419 0.675 0.020 -0.014 0.014
C6 0.063 -0.145 2.044 -0.011 0.019 0.012
N7 1.531 -0.239 2.001 -0.002 0.009 -0.015
C8 -0.200 -1.822 0.182 0.002 -0.030 -0.004
O9 1.144 -1.938 -0.241 -0.009 -0.001 0.022
H10 -0.202 3.401 -3.919 -0.007 -0.004 0.011
H11 -1.891 0.315 -1.591 0.119 -0.249 -0.139
H12 -0.281 -0.698 -2.302 -1.672 3.646 1.839
H13 -0.484 1.642 0.072 -0.052 0.036 -0.048
H14 0.906 0.700 -0.456 -0.020 0.017 0.015
H15 -1.643 -0.396 0.812 -0.008 0.003 -0.001
H16 -0.289 -0.903 2.745 0.003 0.000 -0.005
H17 -0.285 0.826 2.413 0.002 -0.010 -0.002
H18 1.923 0.595 1.582 0.000 -0.007 0.004
H19 1.905 -0.290 2.939 0.002 0.002 0.005
H20 -0.819 -2.092 -0.673 0.005 0.010 0.027
H21 -0.421 -2.541 0.980 0.004 0.001 0.014
H22 1.670 -1.583 0.489 0.000 -0.005 -0.011

**CC/C=C/C=C/C=C\c1ccccc1**

atom x y z Fx Fy Fz
C1 -4.132 -0.292 -3.900 -0.032 -0.018 0.009
C2 -4.069 -0.393 -2.377 0.020 0.000 -0.014
C3 -2.864 -1.148 -1.915 -0.015 -0.015 -0.020
C4 -1.913 -0.652 -1.110 -0.043 -0.026 -0.025
C5 -0.746 -1.396 -0.691 -0.075 0.446 0.139
C6 0.208 -0.900 0.124 -0.438 3.620 1.331
C7 1.352 -1.675 0.551 0.006 0.376 0.166
C8 2.380 -1.252 1.314 0.051 0.033 0.026
C9 2.616 0.109 1.816 0.024 -0.041 0.025
C10 3.129 0.278 3.108 -0.015 -0.011 -0.048
C11 3.366 1.545 3.622 0.005 0.021 0.004
C12 3.110 2.673 2.848 -0.017 -0.024 -0.026
C13 2.627 2.519 1.553 0.028 0.002 0.038
C14 2.386 1.250 1.040 0.026 0.043 -0.042
H15 -3.268 0.245 -4.287 0.019 0.012 -0.005
H16 -5.033 0.228 -4.222 0.009 -0.001 0.005
H17 -4.137 -1.284 -4.352 0.000 0.005 -0.003
H18 -4.971 -0.894 -2.017 -0.007 -0.008 0.001
H19 -4.062 0.604 -1.935 -0.002 0.005 0.010
H20 -2.757 -2.165 -2.282 -0.004 0.001 0.000
H21 -2.007 0.364 -0.741 0.025 -0.007 0.015
H22 -0.644 -2.410 -1.067 0.066 -0.004 0.019
H23 0.066 0.412 0.616 0.405 -4.411 -1.621
H24 1.350 -2.718 0.255 -0.071 -0.007 -0.022
H25 3.109 -1.992 1.625 -0.011 -0.004 -0.007
H26 3.332 -0.596 3.711 0.002 -0.007 0.012
H27 3.753 1.654 4.625 0.002 0.003 0.009
H28 3.298 3.660 3.244 0.002 0.011 0.007
H29 2.448 3.388 0.936 -0.002 0.006 -0.009
H30 2.043 1.139 0.020 0.042 0.001 0.024

**CC(=O)C[C@](N)(C#N)P(C)C**

atom x y z Fx Fy Fz
C1 -3.523 -0.603 0.770 0.001 0.015 -0.014
C2 -2.325 -0.626 -0.140 0.002 0.034 0.054
O3 -2.293 -1.300 -1.146 -0.002 -0.035 -0.055
C4 -1.160 0.251 0.281 -0.005 -0.017 0.029
C5 0.116 0.063 -0.536 -0.001 -0.022 -0.013
N6 -0.137 0.433 -1.924 0.051 0.024 0.011
C7 0.618 -1.315 -0.385 0.015 -0.025 0.004
N8 1.097 -2.361 -0.251 -0.012 0.023 -0.002
P9 1.394 1.287 0.123 0.072 0.068 0.015
C10 1.900 0.460 1.682 1.887 1.202 0.839
C11 2.833 0.818 -0.915 -0.016 -0.010 -0.018
H12 -4.345 -1.138 0.308 -0.008 0.000 0.003
H13 -3.263 -1.078 1.716 0.005 -0.012 0.012
H14 -3.814 0.423 0.992 0.000 -0.004 -0.005
H15 -1.473 1.293 0.183 -0.004 0.018 -0.004
H16 -0.969 0.075 1.343 -0.004 0.000 -0.009
H17 0.705 0.329 -2.475 -0.011 0.002 0.007
H18 -0.830 -0.199 -2.306 -0.027 -0.024 -0.008
H19 1.107 0.526 2.425 0.063 0.045 0.048
H20 2.179 -0.584 1.538 0.079 0.035 0.033
H21 2.844 1.060 2.113 -2.089 -1.324 -0.947
H22 3.713 1.306 -0.496 0.002 0.002 0.005
H23 2.710 1.191 -1.931 0.000 -0.009 0.013
H24 3.003 -0.260 -0.930 0.002 0.013 0.000

**Fc1ccc(-c2cc[nH]n2)cc1**

atom x y z Fx Fy Fz
F1 3.950 0.125 1.960 -0.029 -0.036 0.001
C2 2.748 0.107 1.361 0.212 0.177 0.047
C3 2.012 -1.063 1.371 -0.015 0.048 -0.029
C4 0.771 -1.071 0.745 -0.003 -0.001 0.009
C5 0.273 0.073 0.121 0.040 -0.030 0.018
C6 -1.037 0.057 -0.542 0.015 0.007 0.015
C7 -1.955 -1.014 -0.652 -0.019 -0.005 -0.011
C8 -3.011 -0.501 -1.366 -0.020 -0.024 -0.010
N9 -2.697 0.784 -1.637 -0.001 0.023 -0.003
N10 -1.503 1.149 -1.147 0.003 0.010 -0.012
C11 1.046 1.237 0.132 0.057 0.201 -0.038
C12 2.287 1.262 0.751 2.122 3.160 0.023
H13 2.409 -1.942 1.856 0.004 0.008 0.003
H14 0.190 -1.982 0.747 -0.004 -0.007 -0.001
H15 -1.866 -2.014 -0.271 0.001 -0.005 0.003
H16 -3.936 -0.940 -1.695 0.020 0.011 0.010
H17 -3.240 1.457 -2.144 0.002 -0.010 0.008
H18 0.664 2.123 -0.353 -0.014 -0.006 -0.001
H19 3.018 2.331 0.768 -2.370 -3.520 -0.033

**F[C@@H]1C=C[C@@H](C2CC2)C=C1**

atom x y z Fx Fy Fz
F1 -0.901 -0.890 -3.659 -0.010 0.002 0.043
C2 -1.261 -0.662 -2.317 0.029 0.061 -0.016
C3 -0.921 0.747 -1.968 0.009 -0.024 0.008
C4 -0.130 1.069 -0.944 -0.039 -0.007 -0.042
C5 0.499 0.067 -0.028 0.149 -0.153 0.132
C6 0.077 0.304 1.408 -0.003 0.007 0.057
C7 0.785 1.349 2.219 -0.020 0.011 0.016
C8 0.996 -0.111 2.519 0.014 0.006 -0.029
C9 0.215 -1.343 -0.443 1.570 -2.605 1.994
C10 -0.574 -1.673 -1.464 0.091 -0.249 0.117
H11 -2.343 -0.811 -2.291 0.003 -0.012 0.001
H12 -1.354 1.513 -2.596 -0.007 0.018 -0.009
H13 0.072 2.112 -0.729 0.002 -0.030 0.009
H14 1.587 0.217 -0.059 -0.023 -0.004 -0.001
H15 -0.983 0.186 1.587 -0.006 -0.001 -0.007
H16 1.595 1.882 1.743 0.008 0.009 -0.002
H17 0.206 1.932 2.919 0.010 -0.004 -0.016
H18 1.947 -0.543 2.239 -0.015 -0.003 0.006
H19 0.561 -0.513 3.421 -0.001 -0.001 0.000
H20 0.770 -2.278 0.273 -1.754 2.958 -2.254
H21 -0.750 -2.711 -1.715 -0.009 0.022 -0.008